Deprotonation enthalpies, calculated (gas phase, 298.15 K, ±3 kJ/mol)

CSc1cccc(C(=O)NCC(N)=O)c1:

| ion formed | atom | deprotonation enthalpy (kJ/mol) |
| --- | --- | --- |
| CSc1cccc(C(=O)[N-]CC(N)=O)c1 | N | 1419.8 |
| CSc1cccc(C(=O)NCC([NH-])=O)c1 | N | 1445.0 |
| CSc1cccc(C(=O)N[CH-]C(N)=O)c1 | C | 1496.0 |

CSc1cccc(C(=O)NCC2CC2)c1:

| ion formed | atom | deprotonation enthalpy (kJ/mol) |
| --- | --- | --- |
| CSc1cccc(C(=O)[N-]CC2CC2)c1 | N | 1460.6 |

CSc1cccc(C(=O)NCC=O)c1:

| ion formed | atom | deprotonation enthalpy (kJ/mol) |
| --- | --- | --- |
| CSc1cccc(C(=O)[N-]CC=O)c1 | N | 1438.6 |
| CSc1cccc(C(=O)N[CH-]C=O)c1 | C | 1445.4 |

CSc1cccc(C(=O)NCF)c1:

| ion formed | atom | deprotonation enthalpy (kJ/mol) |
| --- | --- | --- |
| CSc1cccc(C(=O)[N-]CF)c1 | N | 1432.2 |

CSc1cccc(C(=O)NCN(C)C)c1:

| ion formed | atom | deprotonation enthalpy (kJ/mol) |
| --- | --- | --- |
| CSc1cccc(C(=O)[N-]CN(C)C)c1 | N | 1456.6 |

CSc1cccc(C(=O)NCOC(C)=O)c1:

| ion formed | atom | deprotonation enthalpy (kJ/mol) |
| --- | --- | --- |
| CSc1cccc(C(=O)[N-]COC(C)=O)c1 | N | 1448.0 |
| [CH2-]C(=O)OCNC(=O)c1cccc(SC)c1 | C | 1501.8 |